Conformers of C/N=C(\CCF)C1CCC1 (calculated, isolated molecules, atoms numbered as in the SMILES, hydrogens last, ±0.1 kcal/mol):

| conformer | shape | ΔE (kcal/mol) |
| --- | --- | --- |
| 1 | N2-C3-C4-C5 -90°; C3-C4-C5-F6 -178°; N2-C3-C7-C8 -103° | 0.00 |
| 2 | N2-C3-C4-C5 -88°; C3-C4-C5-F6 -65°; N2-C3-C7-C8 -2° | 0.87 |
| 3 | N2-C3-C4-C5 -117°; C3-C4-C5-F6 62°; N2-C3-C7-C8 -15° | 0.90 |
| 4 | N2-C3-C4-C5 86°; C3-C4-C5-F6 179°; N2-C3-C7-C8 -143° | 1.03 |
| 5 | N2-C3-C4-C5 -89°; C3-C4-C5-F6 -67°; N2-C3-C7-C8 -16° | 1.20 |